Relaxed molecules, computed positions (nm). Atoms in the order of the SMILES, hydrogens last

| atom | x (nm) | y (nm) | z (nm) |
| --- | --- | --- | --- |
| C1 | -0.2673 | 0.2374 | -0.1693 |
| P2 | -0.1258 | 0.2207 | -0.0551 |
| C3 | -0.0532 | 0.3874 | -0.0732 |
| N4 | -0.0179 | 0.1283 | -0.1496 |
| C5 | 0.0465 | 0.0096 | -0.1156 |
| O6 | 0.1204 | -0.0456 | -0.1948 |
| N7 | 0.0184 | -0.0352 | 0.0104 |
| C8 | 0.0686 | -0.1497 | 0.0743 |
| C9 | 0.1533 | -0.2420 | 0.0130 |
| C10 | 0.1969 | -0.3526 | 0.0854 |
| C11 | 0.1579 | -0.3728 | 0.2172 |
| C12 | 0.0735 | -0.2803 | 0.2776 |
| C13 | 0.0290 | -0.1697 | 0.2069 |
| H14 | -0.2359 | 0.2737 | -0.2673 |
| H15 | -0.3392 | 0.3076 | -0.1272 |
| H16 | -0.3160 | 0.1409 | -0.1809 |
| H17 | 0.0414 | 0.3919 | -0.0197 |
| H18 | -0.0365 | 0.4128 | -0.1781 |
| H19 | -0.1211 | 0.4607 | -0.0298 |
| H20 | 0.0066 | 0.1555 | -0.2438 |
| H21 | -0.0438 | 0.0223 | 0.0650 |
| H22 | 0.1838 | -0.2269 | -0.0891 |
| H23 | 0.2625 | -0.4237 | 0.0372 |
| H24 | 0.1929 | -0.4590 | 0.2720 |
| H25 | 0.0419 | -0.2939 | 0.3801 |
| H26 | -0.0366 | -0.0977 | 0.2542 |

SMILES: CP(C)NC(=O)Nc1ccccc1

| atom | x (nm) | y (nm) | z (nm) |
| --- | --- | --- | --- |
| C1 | -0.0682 | 0.0663 | 0.1717 |
| N2 | -0.0290 | 0.1708 | 0.0799 |
| C3 | -0.1266 | 0.2260 | 0.0006 |
| C4 | -0.2574 | 0.1964 | 0.0047 |
| Cl5 | -0.3702 | 0.2834 | -0.0937 |
| C6 | 0.1062 | 0.1714 | 0.0271 |
| C7 | 0.1283 | 0.0847 | -0.0975 |
| C8 | 0.0960 | -0.0603 | -0.0748 |
| C9 | -0.0216 | -0.1160 | -0.1248 |
| C10 | -0.0542 | -0.2487 | -0.0986 |
| C11 | 0.0308 | -0.3275 | -0.0218 |
| C12 | 0.1488 | -0.2732 | 0.0280 |
| C13 | 0.1810 | -0.1406 | 0.0014 |
| H14 | -0.1085 | -0.0220 | 0.1212 |
| H15 | -0.1442 | 0.1052 | 0.2397 |
| H16 | 0.0185 | 0.0360 | 0.2300 |
| H17 | -0.0919 | 0.3022 | -0.0682 |
| H18 | -0.3021 | 0.1214 | 0.0677 |
| H19 | 0.1726 | 0.1389 | 0.1070 |
| H20 | 0.1326 | 0.2747 | 0.0028 |
| H21 | 0.2325 | 0.0957 | -0.1282 |
| H22 | 0.0666 | 0.1235 | -0.1788 |
| H23 | -0.0887 | -0.0545 | -0.1834 |
| H24 | -0.1459 | -0.2903 | -0.1378 |
| H25 | 0.0057 | -0.4306 | -0.0014 |
| H26 | 0.2159 | -0.3340 | 0.0870 |
| H27 | 0.2731 | -0.0989 | 0.0402 |

SMILES: CN(/C=C/Cl)CCc1ccccc1

| atom | x (nm) | y (nm) | z (nm) |
| --- | --- | --- | --- |
| C1 | 0.0477 | -0.1867 | 0.2544 |
| O2 | 0.0790 | -0.1295 | 0.1296 |
| C3 | 0.0305 | 0.0029 | 0.1192 |
| C4 | 0.0710 | 0.0578 | -0.0148 |
| C5 | 0.0151 | 0.1953 | -0.0577 |
| C6 | -0.0040 | 0.1394 | -0.2005 |
| C7 | 0.0105 | -0.0040 | -0.1437 |
| C8 | -0.1196 | -0.0778 | -0.1275 |
| F9 | -0.2174 | 0.0048 | -0.0712 |
| H10 | -0.0604 | -0.1887 | 0.2709 |
| H11 | 0.0858 | -0.2884 | 0.2542 |
| H12 | 0.0943 | -0.1309 | 0.3361 |
| H13 | -0.0786 | 0.0039 | 0.1303 |
| H14 | 0.0728 | 0.0649 | 0.1995 |
| H15 | 0.1799 | 0.0564 | -0.0220 |
| H16 | -0.0805 | 0.2159 | -0.0101 |
| H17 | 0.0808 | 0.2812 | -0.0459 |
| H18 | 0.0790 | 0.1652 | -0.2661 |
| H19 | -0.0978 | 0.1627 | -0.2505 |
| H20 | 0.0778 | -0.0704 | -0.1984 |
| H21 | -0.1578 | -0.1102 | -0.2243 |
| H22 | -0.1083 | -0.1639 | -0.0617 |

SMILES: COC[C@@H]1CC[C@@H]1CF

| atom | x (nm) | y (nm) | z (nm) |
| --- | --- | --- | --- |
| O1 | -0.2575 | -0.0776 | 0.0551 |
| C2 | -0.2872 | -0.1615 | 0.1650 |
| C3 | -0.1898 | -0.2774 | 0.1809 |
| C4 | -0.0538 | -0.2358 | 0.2321 |
| O5 | 0.0062 | -0.1481 | 0.1361 |
| C6 | 0.1320 | -0.1083 | 0.1672 |
| C7 | 0.2000 | -0.0161 | 0.0979 |
| C8 | 0.1555 | 0.0604 | -0.0186 |
| C9 | 0.2252 | 0.1778 | -0.0511 |
| C10 | 0.1871 | 0.2563 | -0.1585 |
| C11 | 0.0782 | 0.2181 | -0.2365 |
| C12 | 0.0369 | 0.3063 | -0.3503 |
| F13 | 0.1398 | 0.3334 | -0.4319 |
| F14 | -0.0092 | 0.4247 | -0.3069 |
| F15 | -0.0594 | 0.2517 | -0.4250 |
| C16 | 0.0091 | 0.1014 | -0.2074 |
| C17 | 0.0477 | 0.0228 | -0.0995 |
| H18 | -0.1665 | -0.0482 | 0.0650 |
| H19 | -0.2908 | -0.1037 | 0.2582 |
| H20 | -0.3872 | -0.2002 | 0.1467 |
| H21 | -0.2313 | -0.3487 | 0.2525 |
| H22 | -0.1788 | -0.3287 | 0.0853 |
| H23 | 0.0111 | -0.3226 | 0.2463 |
| H24 | -0.0630 | -0.1830 | 0.3275 |
| H25 | 0.1761 | -0.1562 | 0.2539 |
| H26 | 0.2986 | 0.0067 | 0.1360 |
| H27 | 0.3096 | 0.2075 | 0.0096 |
| H28 | 0.2413 | 0.3467 | -0.1819 |
| H29 | -0.0747 | 0.0712 | -0.2685 |
| H30 | -0.0051 | -0.0691 | -0.0797 |

SMILES: OCCCO/C=C\c1ccc(C(F)(F)F)cc1

| atom | x (nm) | y (nm) | z (nm) |
| --- | --- | --- | --- |
| C1 | -0.2320 | -0.0911 | -0.1851 |
| C2 | -0.1064 | -0.0193 | -0.1652 |
| C3 | -0.0031 | 0.0414 | -0.1504 |
| C4 | 0.1226 | 0.1125 | -0.1290 |
| C5 | 0.2124 | 0.0497 | -0.0230 |
| O6 | 0.3322 | 0.0632 | -0.0284 |
| C7 | 0.1454 | -0.0287 | 0.0875 |
| C8 | 0.0367 | 0.0508 | 0.1577 |
| C9 | -0.0696 | -0.0289 | 0.2279 |
| O10 | 0.0380 | 0.1717 | 0.1574 |
| H11 | -0.2469 | -0.1134 | -0.2905 |
| H12 | -0.2320 | -0.1853 | -0.1305 |
| H13 | -0.3163 | -0.0316 | -0.1506 |
| H14 | 0.1018 | 0.2140 | -0.0943 |
| H15 | 0.1805 | 0.1200 | -0.2208 |
| H16 | 0.1028 | -0.1203 | 0.0462 |
| H17 | 0.2212 | -0.0565 | 0.1609 |
| H18 | -0.1312 | -0.0781 | 0.1524 |
| H19 | -0.1314 | 0.0365 | 0.2886 |
| H20 | -0.0247 | -0.1069 | 0.2894 |

SMILES: CC#CCC(=O)CC(C)=O

| atom | x (nm) | y (nm) | z (nm) |
| --- | --- | --- | --- |
| C1 | -0.3013 | 0.0625 | 0.2080 |
| C2 | -0.1819 | 0.0101 | 0.1428 |
| C3 | -0.0827 | -0.0297 | 0.0866 |
| C4 | 0.0332 | -0.0864 | 0.0268 |
| C5 | 0.1116 | -0.0354 | -0.0694 |
| C6 | 0.2314 | -0.1086 | -0.1219 |
| C7 | 0.0887 | 0.0982 | -0.1339 |
| F8 | 0.1958 | 0.1776 | -0.1165 |
| F9 | 0.0731 | 0.0839 | -0.2667 |
| F10 | -0.0171 | 0.1643 | -0.0888 |
| H11 | -0.3271 | 0.1603 | 0.1677 |
| H12 | -0.3858 | -0.0043 | 0.1925 |
| H13 | -0.2853 | 0.0727 | 0.3152 |
| H14 | 0.0612 | -0.1841 | 0.0645 |
| H15 | 0.2422 | -0.2041 | -0.0713 |
| H16 | 0.3221 | -0.0504 | -0.1065 |
| H17 | 0.2219 | -0.1265 | -0.2290 |

SMILES: CC#C/C=C(/C)C(F)(F)F